## Tautomeric equilibria (computed, isolated molecules, 298.15 K, ±0.4 kcal/mol)

tautomer A            tautomer B           ΔH (A to B) (kcal/mol)  ΔG (A to B) (kcal/mol)  B at equilibrium (%)
N=c1ccc(CO)c[nH]1     Nc1ccc(CO)cn1        -13.3                   -13.4                   >99
CSN1CC(C)C=C1O        CSN1CC(C)CC1=O       -24.2                   -24.4                   >99
CC1NCCC1=C(N)O        CC1NCCC1C(N)=O       -24.9                   -24.1                   >99
CC1NCCC1C(=N)O        CC1NCCC1C(N)=O       -12.6                   -12.4                   >99
CN(C)CC#CC=CO         CN(C)CC#CCC=O        -1.2                    -1.9                    96
COC(O)=CCC#N          COC(=O)CCC#N         -24.9                   -25.3                   >99
[O-][NH+](O)C1=CCCN1  O=[N+]([O-])C1CCCN1  -35.4                   -35.3                   >99
[O-][N+](O)=C1CCCN1   O=[N+]([O-])C1CCCN1  -9.8                    -9.7                    >99
[O-][NH+](O)C1=NCCC1  O=[N+]([O-])C1CCCN1  -24.7                   -24.4                   >99
CC(C)COC(O)=CF        CC(C)COC(=O)CF       -27.7                   -28.3                   >99
O=C1C=NC=CC1CO        OCc1ccncc1O          -23.1                   -22.5                   >99
CCC(C)(C)C=CO         CCC(C)(C)CC=O        -8.0                    -8.0                    >99
N=c1nn[nH][nH]1       Nc1nnn[nH]1          -27.6                   -27.8                   >99
Nc1nn[nH]n1           Nc1nnn[nH]1          2.6                     2.4                     2
N=c1[nH]nn[nH]1       Nc1nnn[nH]1          -10.8                   -10.5                   >99
CN=c1cncn[nH]1        CNc1cncnn1           -7.3                    -7.5                    >99